Proton affinities (computed, gas phase, 298.15 K, ±0.5 kcal/mol)

**CC=CCN(C)C**

ion formed      atom  proton affinity (kcal/mol)
CC=CC[NH+](C)C  N     231.2

**COC(=O)c1cc(O)on1**

ion formed              atom  proton affinity (kcal/mol)
COC(=O)c1cc(O)o[nH+]1   N     206.4
COC(=[OH+])c1cc(O)on1   O     199.7
C[OH+]C(=O)c1cc(O)on1   O     181.7
COC(=O)c1cc([OH2+])on1  O     153.9

**O=C(CCO)CC1CC1**

ion formed          atom  proton affinity (kcal/mol)
OCCC(=[OH+])CC1CC1  O     209.2

**Cc1cc(C(F)(F)F)cc(CO)n1**

ion formed                   atom  proton affinity (kcal/mol)
Cc1cc(C(F)(F)F)cc(CO)[nH+]1  N     223.5

**NCC=CC(N)C=O**

ion formed         atom  proton affinity (kcal/mol)
NC(C=O)C=CC[NH3+]  N     231.9
NCC=CC([NH3+])C=O  N     224.1

**Fc1cc(OC(F)(F)F)[nH]n1**

ion formed                  atom  proton affinity (kcal/mol)
Fc1cc(OC(F)(F)F)[nH][nH+]1  N     201.4
Fc1cc([OH+]C(F)(F)F)[nH]n1  O     146.7

**CC#CCOC(=O)OCCC**

ion formed           atom  proton affinity (kcal/mol)
CC#CCOC(=[OH+])OCCC  O     205.2
CC#CC[OH+]C(=O)OCCC  O     184.4
CC#CCOC(=O)[OH+]CCC  O     184.0

**CSC1CCCC(C(C)(C)C)O1**

ion formed                atom  proton affinity (kcal/mol)
CSC1CCCC(C(C)(C)C)[OH+]1  O     206.1
C[SH+]C1CCCC(C(C)(C)C)O1  S     206.1